## Computed conformers (gas phase, atoms numbered as in the SMILES, hydrogens last, ±0.4 kJ/mol)

### C=C[C@@H](OC/C=C\P(C)C)OC(F)(F)F

conformer: shape | energy above the lowest (kJ/mol)
1: C1-C2-C3-O4 127°; C2-C3-O4-C5 -170°; C3-O4-C5-C6 69°; O4-C5-C6-C7 -138°; C6-C7-P8-C9 137° | 0.0
2: C1-C2-C3-O4 9°; C2-C3-O4-C5 -167°; C3-O4-C5-C6 69°; O4-C5-C6-C7 -141°; C6-C7-P8-C9 134° | 1.0
3: C1-C2-C3-O4 128°; C2-C3-O4-C5 -172°; C3-O4-C5-C6 63°; O4-C5-C6-C7 70°; C6-C7-P8-C9 161° | 4.0
4: C1-C2-C3-O4 7°; C2-C3-O4-C5 -170°; C3-O4-C5-C6 173°; O4-C5-C6-C7 137°; C6-C7-P8-C9 -139° | 4.5
5: C1-C2-C3-O4 5°; C2-C3-O4-C5 -171°; C3-O4-C5-C6 179°; O4-C5-C6-C7 21°; C6-C7-P8-C9 64° | 7.1

### C=C[C@@H](OC/C=C\S(C)(=O)=O)C(=O)O

1: C1-C2-C3-O4 -2°; C2-C3-O4-C5 -167°; C3-O4-C5-C6 -170°; O4-C5-C6-C7 137°; C6-C7-S8-C9 -82° | 0.0
2: C1-C2-C3-O4 122°; C2-C3-O4-C5 -174°; C3-O4-C5-C6 154°; O4-C5-C6-C7 -58°; C6-C7-S8-C9 92° | 3.6
3: C1-C2-C3-O4 133°; C2-C3-O4-C5 -58°; C3-O4-C5-C6 159°; O4-C5-C6-C7 -20°; C6-C7-S8-C9 79°; hydrogen bond O14-H···O11 1.80 Å | 4.4
4: C1-C2-C3-O4 137°; C2-C3-O4-C5 -172°; C3-O4-C5-C6 -176°; O4-C5-C6-C7 24°; C6-C7-S8-C9 160°; hydrogen bond O14-H···O10 1.81 Å | 8.4
5: C1-C2-C3-O4 -140°; C2-C3-O4-C5 -169°; C3-O4-C5-C6 -173°; O4-C5-C6-C7 20°; C6-C7-S8-C9 163°; hydrogen bond O14-H···O10 1.81 Å | 8.5

### C=C[C@@H](OC/C=C\S(C)(=O)=O)[S@@](C)=O

1: C1-C2-C3-O4 136°; C2-C3-O4-C5 -151°; C3-O4-C5-C6 -159°; O4-C5-C6-C7 148°; C6-C7-S8-C9 -86° | 0.0
2: C1-C2-C3-O4 128°; C2-C3-O4-C5 -121°; C3-O4-C5-C6 -97°; O4-C5-C6-C7 111°; C6-C7-S8-C9 -122° | 2.8
3: C1-C2-C3-O4 115°; C2-C3-O4-C5 38°; C3-O4-C5-C6 158°; O4-C5-C6-C7 -146°; C6-C7-S8-C9 85° | 4.9
4: C1-C2-C3-O4 2°; C2-C3-O4-C5 -162°; C3-O4-C5-C6 67°; O4-C5-C6-C7 -127°; C6-C7-S8-C9 97° | 5.1
5: C1-C2-C3-O4 -15°; C2-C3-O4-C5 -119°; C3-O4-C5-C6 -71°; O4-C5-C6-C7 124°; C6-C7-S8-C9 80° | 8.7

### C=C[C@@H](OC/C=C\S(C)(=O)=O)[S@](C)=O

1: C1-C2-C3-O4 1°; C2-C3-O4-C5 -149°; C3-O4-C5-C6 -155°; O4-C5-C6-C7 147°; C6-C7-S8-C9 -87° | 0.0
2: C1-C2-C3-O4 -3°; C2-C3-O4-C5 -165°; C3-O4-C5-C6 64°; O4-C5-C6-C7 -154°; C6-C7-S8-C9 89° | 0.6
3: C1-C2-C3-O4 159°; C2-C3-O4-C5 -151°; C3-O4-C5-C6 -156°; O4-C5-C6-C7 147°; C6-C7-S8-C9 -86° | 2.3
4: C1-C2-C3-O4 143°; C2-C3-O4-C5 -162°; C3-O4-C5-C6 148°; O4-C5-C6-C7 -59°; C6-C7-S8-C9 93° | 10.7
5: C1-C2-C3-O4 -4°; C2-C3-O4-C5 -92°; C3-O4-C5-C6 167°; O4-C5-C6-C7 62°; C6-C7-S8-C9 -90° | 14.4

### C=C[C@@H](OC/C=C/[S@@](C)=O)B(O)O

1: C1-C2-C3-O4 -9°; C2-C3-O4-C5 -81°; C3-O4-C5-C6 170°; O4-C5-C6-C7 -5°; C6-C7-S8-C9 123°; hydrogen bond O13-H···O4 2.16 Å | 0.0
2: C1-C2-C3-O4 128°; C2-C3-O4-C5 -62°; C3-O4-C5-C6 -65°; O4-C5-C6-C7 122°; C6-C7-S8-C9 120°; hydrogen bond O13-H···O4 2.10 Å | 3.6
3: C1-C2-C3-O4 136°; C2-C3-O4-C5 -66°; C3-O4-C5-C6 -171°; O4-C5-C6-C7 6°; C6-C7-S8-C9 124° | 16.3
4: C1-C2-C3-O4 137°; C2-C3-O4-C5 -161°; C3-O4-C5-C6 -178°; O4-C5-C6-C7 123°; C6-C7-S8-C9 119°; hydrogen bond O13-H···O4 2.25 Å | 17.0
5: C1-C2-C3-O4 137°; C2-C3-O4-C5 -158°; C3-O4-C5-C6 -63°; O4-C5-C6-C7 124°; C6-C7-S8-C9 128° | 36.4

### C=C[C@@H](OC/C=C/[S@](C)=O)B(O)O

1: C1-C2-C3-O4 -12°; C2-C3-O4-C5 -78°; C3-O4-C5-C6 177°; O4-C5-C6-C7 -126°; C6-C7-S8-C9 -120°; hydrogen bond O12-H···O4 2.14 Å | 0.0
2: C1-C2-C3-O4 141°; C2-C3-O4-C5 -157°; C3-O4-C5-C6 -175°; O4-C5-C6-C7 -126°; C6-C7-S8-C9 -121° | 19.6
3: C1-C2-C3-O4 -1°; C2-C3-O4-C5 -144°; C3-O4-C5-C6 74°; O4-C5-C6-C7 -121°; C6-C7-S8-C9 -117°; hydrogen bond O12-H···O4 2.18 Å | 20.2
4: C1-C2-C3-O4 131°; C2-C3-O4-C5 -171°; C3-O4-C5-C6 -65°; O4-C5-C6-C7 -95°; C6-C7-S8-C9 98°; hydrogen bond O13-H···O10 2.27 Å | 24.3
5: C1-C2-C3-O4 -16°; C2-C3-O4-C5 -77°; C3-O4-C5-C6 177°; O4-C5-C6-C7 134°; C6-C7-S8-C9 -117° | 31.3